Calculated isomers (gas phase, 298.15 K)

C9H15NO3 (±1 kJ/mol):

isomer: enthalpy above the lowest of these (kJ/mol)
CO[C@H]1CC[C@@H]2C[C@]2([N+](=O)[O-])CC1: 0
CO[C@H]1CC[C@H]2C[C@]2([N+](=O)[O-])CC1: 63
CO[C@H]1CC[C@H]2C[C@@]2([N+](=O)[O-])CC1: 8
CO[C@H]1CC[C@@H]2C[C@@]2([N+](=O)[O-])CC1: 55

C6H7NOS (±1.7 kJ/mol):

Sc1ccc([C@H]2CO2)[nH]1: 156
C[S@](=O)c1cccnc1: 117
CC(=O)Nc1cccs1 (2-acetamidothiophene): 0

C14H12OS (±1.1 kJ/mol):

CC(=O)/C=C/c1cccc(-c2cccs2)c1: 0
CC(=O)/C=C\c1cccc(-c2cccs2)c1: 18

C7H8F3NO2 (±2 kJ/mol):

CC[C@H]1C(=O)NC(=O)[C@@H]1C(F)(F)F: 0
CC#CCOC(=N)COC(F)(F)F: 314
CC#CCC(=N)OCOC(F)(F)F: 288
NC(=O)[C@H]1CC[C@H](C(F)(F)F)C1=O: 33

C14H30BrN3OSSi (±1.3 kJ/mol):

CC[C@]1(Br)NCN(CO)[C@H]2[C@@H]1CNCSC[C@@H]2[Si](C)(C)C: 0
CC[C@]1(Br)NCN(CO)[C@H]2[C@@H]1CNCSC[C@H]2[Si](C)(C)C: 3
CC[C@]1(Br)NCN(CO)[C@H]2[C@@H]([Si](C)(C)C)CSCNC[C@H]21: 26
CC[C@]1(Br)NCN(CO)[C@H]2[C@H]1CNCSC[C@H]2[Si](C)(C)C: 4

C3H3ClF2O (±0.7 kJ/mol):

FC(F)[C@H]1O[C@H]1Cl: 0
FC(F)[C@H]1O[C@@H]1Cl: 0